Isomers (calculated, gas phase, 298.15 K)

**C6H9F3O2 (±2 kJ/mol)**

isomer,ΔH relative to the lowest isomer listed (kJ/mol)
FC(F)(F)OC1CCOCC1,0.0
FC(F)(F)O[C@H]1CCCOC1,2.3
C[C@H](OC1CC1)OC(F)(F)F,81.9

**C9H8N2O3S (±3 kJ/mol)**

isomer,ΔH relative to the lowest isomer listed (kJ/mol)
O=S(=O)(Nc1cnoc1)c1ccccc1,0.0
C#CCC(=O)c1ccncc1S(N)(=O)=O,24.6

**C16H17N3S2 (±1.3 kJ/mol)**

isomer,ΔH relative to the lowest isomer listed (kJ/mol)
C(=C\[C@H]1C[C@H]2SCNC[C@H]2S1)/c1cc2ccccc2nn1,0.0
C(=C/[C@H]1C[C@@H]2SCNC[C@H]2S1)/c1cc2ccccc2nn1,7.2
C(=C/[C@H]1C[C@H]2SCNC[C@H]2S1)/c1cc2ccccc2nn1,8.7
C(=C/[C@H]1C[C@H]2SCNC[C@@H]2S1)/c1cc2ccccc2nn1,15.7

**C9H15O2P (±0.9 kJ/mol)**

isomer,ΔH relative to the lowest isomer listed (kJ/mol)
CC(=O)O/C=C\[C@H]1C[C@@H]1P(C)C,0.0
CC(=O)O/C=C\[C@H]1C[C@H]1P(C)C,3.3
CC(=O)O/C=C/[C@H]1C[C@H]1P(C)C,5.3
CC(=O)O/C=C/[C@H]1C[C@@H]1P(C)C,5.7

**C5H10FNO (±1.5 kJ/mol)**

isomer,ΔH relative to the lowest isomer listed (kJ/mol)
CC(C)(F)CC(N)=O,0.0
C[C@H](F)CCC(N)=O,16.8
CC(C)(CF)C(N)=O,28.6
C[C@H](CCF)C(N)=O,32.9
CC(=O)N[C@H](C)CF,45.4
N=C(CCO)CCF,141.3

**C8H10N6O4S2 (±1.3 kJ/mol)**

isomer,ΔH relative to the lowest isomer listed (kJ/mol)
O=[N+]([O-])[C@H]1[C@@H](/C=N\O)[C@H](S)SC[C@@H]1/N=C/c1nnno1,0.0
O=[N+]([O-])[C@H]1[C@@H](/C=N/O)[C@@H](S)SC[C@@H]1/N=C/c1nnno1,1.6
O=[N+]([O-])[C@H]1[C@H](/C=N\O)[C@@H](S)SC[C@H]1/N=C/c1nnno1,15.6
O=[N+]([O-])[C@H]1[C@@H](/C=N/O)[C@H](S)SC[C@H]1/N=C\c1nnno1,16.4

**C7H10O2S (±0.8 kJ/mol)**

isomer,ΔH relative to the lowest isomer listed (kJ/mol)
O=C(O)C[C@H]1C[C@@H]1/C=C\S,0.0
O=C(O)C[C@H]1C[C@@H]1/C=C/S,4.2
O=C(O)C[C@H]1C[C@H]1/C=C\S,4.5
O=C(O)C[C@H]1C[C@H]1/C=C/S,4.7

**C7H9NO (±0.8 kJ/mol)**

isomer,ΔH relative to the lowest isomer listed (kJ/mol)
C#C[C@H]1NCC[C@@H]1C=O,0.0
C#C[C@H]1NCC[C@H]1C=O,1.4